**Vibrations, computed (gas phase, harmonic)**

**C1C[C@H]2CCN[C@]23CC[C@H]3C1, C10H17N**

Frequencies (harmonic, cm-1): 91, 185, 202, 224, 252, 329, 376, 388, 466, 473, 514, 575, 644, 723, 753, 779, 800, 834, 860, 878, 887, 912, 920, 923, 950, 981, 1020, 1026, 1047, 1056, 1084, 1102, 1122, 1145, 1158, 1171, 1204, 1205, 1222, 1244, 1255, 1264, 1268, 1282, 1303, 1317, 1330, 1342, 1362, 1366, 1373, 1378, 1431, 1447, 1476, 1492, 1496, 1500, 1501, 1516, 1520, 2995, 3017, 3022, 3031, 3047, 3053, 3058, 3060, 3069, 3073, 3078, 3081, 3091, 3112, 3126, 3144, 3527
Zero-point energy: 162.3 kcal/mol
Entropy at 298.15 K (vibrations below 60 cm^-1 counted as 60): 384.9 J/(mol K)
Rotational constants (GHz): 1.494, 1.321, 0.884

**C1C[C@H]2CCN[C@]23CC[C@@H]3C1, C10H17N**

Frequencies (harmonic, cm-1): 96, 150, 180, 236, 262, 318, 352, 393, 449, 491, 495, 614, 618, 644, 730, 788, 819, 846, 873, 884, 899, 918, 945, 949, 965, 1001, 1014, 1039, 1056, 1073, 1082, 1100, 1111, 1155, 1165, 1174, 1194, 1216, 1239, 1247, 1253, 1261, 1270, 1285, 1305, 1318, 1330, 1348, 1364, 1374, 1383, 1390, 1400, 1448, 1482, 1483, 1493, 1499, 1501, 1507, 1529, 2971, 3019, 3021, 3022, 3037, 3038, 3043, 3059, 3065, 3066, 3071, 3079, 3093, 3101, 3112, 3125, 3523
Zero-point energy: 162.2 kcal/mol
Entropy at 298.15 K (vibrations below 60 cm^-1 counted as 60): 387.2 J/(mol K)
Rotational constants (GHz): 1.649, 1.172, 0.875

**C1C[C@H]2CCN[C@@]23CC[C@H]3C1, C10H17N**

Frequencies (harmonic, cm-1): 127, 157, 193, 220, 269, 338, 375, 396, 439, 469, 508, 577, 613, 686, 738, 802, 812, 846, 866, 899, 901, 903, 935, 941, 958, 967, 1005, 1027, 1039, 1064, 1084, 1109, 1129, 1149, 1168, 1184, 1195, 1214, 1225, 1246, 1251, 1263, 1270, 1293, 1298, 1317, 1340, 1348, 1356, 1369, 1376, 1384, 1416, 1443, 1474, 1491, 1493, 1497, 1500, 1508, 1519, 2964, 3019, 3027, 3027, 3046, 3051, 3063, 3068, 3073, 3074, 3076, 3082, 3095, 3115, 3128, 3143, 3485
Zero-point energy: 162.3 kcal/mol
Entropy at 298.15 K (vibrations below 60 cm^-1 counted as 60): 383.8 J/(mol K)
Rotational constants (GHz): 1.660, 1.207, 0.846

**C1C[C@H]2CCN[C@@]23CC[C@@H]3C1, C10H17N**

Frequencies (harmonic, cm-1): 144, 161, 197, 228, 249, 269, 371, 428, 471, 512, 555, 575, 588, 670, 734, 768, 806, 823, 835, 858, 895, 907, 920, 950, 969, 984, 995, 1015, 1034, 1068, 1084, 1099, 1152, 1153, 1165, 1185, 1191, 1211, 1228, 1236, 1253, 1259, 1273, 1292, 1297, 1311, 1335, 1346, 1352, 1356, 1377, 1425, 1460, 1476, 1485, 1495, 1500, 1507, 1512, 1517, 1523, 2935, 2981, 3034, 3040, 3046, 3052, 3065, 3068, 3075, 3081, 3088, 3099, 3100, 3121, 3137, 3151, 3474
Zero-point energy: 162.4 kcal/mol
Entropy at 298.15 K (vibrations below 60 cm^-1 counted as 60): 383.5 J/(mol K)
Rotational constants (GHz): 1.534, 1.230, 0.864

**C/N=C(\C[C@H]1CO1)C(F)F, C6H9F2NO**

Frequencies (harmonic, cm-1): 42, 51, 68, 97, 144, 190, 222, 275, 357, 373, 407, 438, 572, 648, 682, 800, 852, 876, 952, 968, 1020, 1070, 1102, 1107, 1122, 1140, 1162, 1171, 1178, 1233, 1285, 1296, 1343, 1377, 1399, 1439, 1450, 1476, 1499, 1528, 1534, 1733, 3032, 3058, 3110, 3114, 3115, 3147, 3147, 3160, 3211
Zero-point energy: 94.0 kcal/mol
Entropy at 298.15 K (vibrations below 60 cm^-1 counted as 60): 429.6 J/(mol K)
Rotational constants (GHz): 1.780, 0.957, 0.725